Computed bond lengths and angles of C#Cc1cc(-c2ccccc2)ccn1 (gas phase, atoms numbered as in the SMILES, hydrogens last)

| bond | length (Å) |
| --- | --- |
| C1#C2 | 1.206 |
| C2-C3 | 1.436 |
| C3:C4 | 1.395 |
| C4:C5 | 1.393 |
| C5-C6 | 1.477 |
| C6:C7 | 1.397 |
| C7:C8 | 1.389 |
| C8:C9 | 1.391 |
| C9:C10 | 1.391 |
| C10:C11 | 1.389 |
| C5:C12 | 1.394 |
| C12:C13 | 1.389 |
| C13:N14 | 1.333 |
| N14:C3 | 1.341 |
| C11:C6 | 1.397 |
| C1-H15 | 1.061 |
| C4-H16 | 1.080 |
| C7-H17 | 1.082 |
| C8-H18 | 1.081 |
| C9-H19 | 1.080 |
| C10-H20 | 1.081 |
| C11-H21 | 1.081 |
| C12-H22 | 1.081 |
| C13-H23 | 1.082 |

| angle | value (degrees) |
| --- | --- |
| C1-C2-C3 | 178.1 |
| C2-C3-C4 | 119.4 |
| C2-C3-N14 | 117.2 |
| C4-C3-N14 | 123.5 |
| C3-C4-C5 | 119.5 |
| C4-C5-C6 | 121.2 |
| C4-C5-C12 | 117.1 |
| C6-C5-C12 | 121.7 |
| C5-C6-C7 | 120.6 |
| C5-C6-C11 | 120.5 |
| C7-C6-C11 | 118.8 |
| C6-C7-C8 | 120.6 |
| C7-C8-C9 | 120.2 |
| C8-C9-C10 | 119.7 |